A molecule relaxed and distorted: computed positions (Å); atoms in the order of the SMILES, hydrogens last

O=C1C=CC[C@@H](c2ccccc2)C1

Relaxed:
O1: at (-3.296, -1.871, -1.523)
C2: at (-2.321, -1.146, -1.570)
C3: at (-1.777, -0.669, -2.855)
C4: at (-0.674, 0.088, -2.913)
C5: at (0.127, 0.469, -1.705)
C6: at (-0.123, -0.478, -0.530)
C7: at (0.582, -0.020, 0.721)
C8: at (0.234, 1.181, 1.345)
C9: at (0.893, 1.606, 2.491)
C10: at (1.915, 0.834, 3.036)
C11: at (2.270, -0.362, 2.427)
C12: at (1.606, -0.783, 1.278)
C13: at (-1.628, -0.653, -0.319)
H14: at (-2.329, -0.945, -3.743)
H15: at (-0.331, 0.452, -3.875)
H16: at (1.190, 0.482, -1.953)
H17: at (-0.126, 1.494, -1.414)
H18: at (0.288, -1.454, -0.806)
H19: at (-0.559, 1.793, 0.934)
H20: at (0.608, 2.537, 2.960)
H21: at (2.427, 1.163, 3.929)
H22: at (3.060, -0.970, 2.844)
H23: at (1.885, -1.717, 0.808)
H24: at (-2.078, 0.310, -0.060)
H25: at (-1.845, -1.345, 0.492)

419 meV higher:
O1: at (-3.343, -1.892, -1.529)
C2: at (-2.341, -1.136, -1.596)
C3: at (-1.790, -0.716, -2.837)
C4: at (-0.678, 0.087, -2.926)
C5: at (0.146, 0.468, -1.690)
C6: at (-0.146, -0.444, -0.503)
C7: at (0.584, 0.023, 0.735)
C8: at (0.207, 1.163, 1.353)
C9: at (0.877, 1.625, 2.488)
C10: at (1.899, 0.841, 3.039)
C11: at (2.250, -0.369, 2.457)
C12: at (1.612, -0.786, 1.270)
C13: at (-1.635, -0.633, -0.341)
H14: at (-2.324, -0.924, -3.775)
H15: at (-0.320, 0.486, -3.873)
H16: at (1.199, 0.518, -1.939)
H17: at (-0.121, 1.473, -1.411)
H18: at (0.307, -1.448, -0.816)
H19: at (-0.561, 1.808, 0.938)
H20: at (0.589, 2.542, 2.956)
H21: at (2.426, 1.164, 3.921)
H22: at (3.082, -0.912, 2.836)
H23: at (1.882, -1.714, 0.793)
H24: at (-2.041, 0.301, -0.040)
H25: at (-1.870, -1.355, 0.471)